# Geometry, computed (isolated molecules, Å, at the energy minimum)

25
C13H11N
H 3.31 1.98 -2.12
C 2.30 -1.13 -1.19
H -3.45 -2.53 1.82
C -2.29 -0.85 0.97
C -0.99 -0.65 0.31
C -0.00 -1.54 -0.03
C 0.98 2.93 -1.14
H -0.05 -2.61 0.13
N -0.59 0.62 -0.07
H -3.15 -0.53 0.39
H 4.06 -0.37 -2.13
C 1.06 -0.80 -0.64
H 0.16 5.04 -1.05
C 3.10 -0.12 -1.71
C -2.40 -0.68 2.47
H -1.10 1.46 0.10
C -2.49 -2.05 1.85
H -1.65 -2.71 1.98
C 1.44 1.58 -1.17
C 0.53 4.05 -1.08
C 0.65 0.55 -0.64
H -3.30 -0.24 2.85
H 2.64 -2.16 -1.20
C 2.68 1.21 -1.70
H -1.49 -0.44 2.99

Structure: C#Cc1cccc2cc(C3CC3)[nH]c12

24
C12H11N
C 1.20 2.81 1.52
H -0.43 4.04 0.83
C -0.72 2.01 0.25
H 0.78 -3.50 0.13
H 1.71 3.64 1.98
C -0.15 0.73 0.32
H 2.69 1.37 2.08
C 0.28 -1.46 0.12
C 0.05 -3.02 -1.84
C -1.96 2.21 -0.43
H -0.71 -2.39 -2.32
H 2.16 -1.49 1.21
C -0.02 3.05 0.86
H -0.94 -3.20 0.06
H -3.93 2.44 -1.53
C 1.32 -0.93 0.83
H 1.02 -2.72 -2.24
C -3.01 2.32 -1.02
N -0.61 -0.45 -0.19
C 1.07 0.47 0.97
H -1.47 -0.56 -0.70
H -0.14 -4.05 -2.13
C 0.02 -2.86 -0.32
C 1.75 1.54 1.58

Structure: C#Cc1cccc2cc(CC)[nH]c12